# Calculated reaction thermochemistry (isolated molecules, 298.15 K, machine-learned potential, ±4 kJ/mol)

reaction: type, reaction enthalpy (kJ/mol), ΔG (kJ/mol)
- CN(C)c1cccc(S(=O)(=O)NCC(C)(C)C)c1 + chlorine (ClCl) = CN(CCl)c1cccc(S(=O)(=O)NCC(C)(C)C)c1 + hydrogen chloride (Cl): chlorination of a saturated carbon, -140, -135
- CN(C)c1cccc(S(=O)(=O)NCCN)c1 + chlorine (ClCl) = CN(C)c1cccc(S(=O)(=O)NC(Cl)CN)c1 + hydrogen chloride (Cl): chlorination of a saturated carbon, -131, -128